Electron affinities of radicals, computed (isolated molecules, 298.15 K, ±1.9 kJ/mol)

| radical | anion | electron affinity (kJ/mol) |
| --- | --- | --- |
| C=C(C)CC[CH]C=O | C=C(C)CC[CH-]C=O | 175 |
| C=CC=C(Cl)C(=O)[S] | C=CC=C(Cl)C(=O)[S-] | 306 |